## Reaction energies, calculated (isolated molecules, 298.15 K, ±0.04 eV)

reaction                                                                                                                                 type                                                 reaction enthalpy (eV)  ΔG (eV)
Cc1cc(C=Nc2c[nH]c(COC=O)c2C=NO)n[nH]1 + hydrogen ([H][H]) → Cc1cc(C=Nc2c[nH]c(COC=O)c2CNO)n[nH]1                                         hydrogenation of the C=N bond                        -0.380                  0.005
Cc1cc(C=Nc2c[nH]c(COC=O)c2C=NO)n[nH]1 + chlorine (ClCl) → Cc1cc(C=Nc2c[nH]c(C(Cl)OC=O)c2C=NO)n[nH]1 + hydrogen chloride (Cl)             chlorination of a saturated carbon                   -1.085                  -1.034
Cc1cc(C=Nc2c[nH]c(COC=O)c2C=NO)n[nH]1 + chlorine (ClCl) → Cc1cc(C=Nc2c(Cl)[nH]c(COC=O)c2C=NO)n[nH]1 + hydrogen chloride (Cl)             chlorination of the aromatic ring                    -1.138                  -1.110
Cc1cc(C=Nc2c[nH]c(COC=O)c2C=NO)n[nH]1 + water (O) → Cc1cc(C=Nc2c[nH]c(CO)c2C=NO)n[nH]1 + formic acid (O=CO)                              hydrolysis of the C(=O)-O bond                       0.179                   0.112
Cc1cc(C=Nc2c[nH]c(COC=O)c2C=NO)n[nH]1 + nitric acid (O[N+](=O)[O-]) → Cc1cc(C=Nc2c([N+](=O)[O-])[nH]c(COC=O)c2C=NO)n[nH]1 + water (O)    nitration of the aromatic ring with nitric acid      -1.211                  -1.136
Cc1cc(C=Nc2c[nH]c(COC=O)c2C=NO)n[nH]1 + chlorine (ClCl) → Cc1[nH]nc(C=Nc2c[nH]c(COC=O)c2C=NO)c1Cl + hydrogen chloride (Cl)               chlorination of the aromatic ring                    -1.087                  -1.056
Cc1cc(C=Nc2c[nH]c(COC=O)c2C=NO)n[nH]1 + hydrogen ([H][H]) → Cc1cc(CNc2c[nH]c(COC=O)c2C=NO)n[nH]1                                         hydrogenation of the C=N bond                        -0.813                  -0.435
Cc1cc(CC(C)C)cc2c(C(Br)OC(F)(F)F)csc12 + hydrogen chloride (Cl) → Cc1cc(CC(C)C)cc2c(C(Cl)OC(F)(F)F)csc12 + hydrogen bromide (Br)         exchange of bromine for chlorine                     0.087                   0.076
Cc1cc(CC(C)C)cc2c(C(Br)OC(F)(F)F)csc12 + chlorine (ClCl) → Cc1cc(CC(C)C)cc2c(C(Cl)(Br)OC(F)(F)F)csc12 + hydrogen chloride (Cl)           chlorination of a saturated carbon                   -0.903                  -0.848
Cc1cc(CC(C)C)cc2c(C(Br)OC(F)(F)F)csc12 + chlorine (ClCl) → Cc1cc(CC(C)C)cc2c(C(Br)OC(F)(F)F)c(Cl)sc12 + hydrogen chloride (Cl)           chlorination of the aromatic ring                    -1.113                  -1.090
Cc1cc(CC(C)C)cc2c(C(Br)OC(F)(F)F)csc12 + chlorine (ClCl) → Cc1cc(CC(C)CCl)cc2c(C(Br)OC(F)(F)F)csc12 + hydrogen chloride (Cl)             chlorination of a saturated carbon                   -1.274                  -1.213
Cc1cc(CC(C)C)cc2c(C(Br)OC(F)(F)F)csc12 + methane (C) → isobutane (CC(C)C) + Cc1cc(C)c2scc(C(Br)OC(F)(F)F)c2c1                            exchange of groups with methane                      0.170                   0.058
Cc1cc(CC(C)C)cc2c(C(Br)OC(F)(F)F)csc12 + nitric acid (O[N+](=O)[O-]) → Cc1cc(CC(C)C)c([N+](=O)[O-])c2c(C(Br)OC(F)(F)F)csc12 + water (O)  nitration of the aromatic ring with nitric acid      -1.078                  -0.980
Cc1cc(CC(C)C)cc2c(C(Br)OC(F)(F)F)csc12 + chlorine (ClCl) → Cc1c(Cl)c(CC(C)C)cc2c(C(Br)OC(F)(F)F)csc12 + hydrogen chloride (Cl)           chlorination of the aromatic ring                    -1.260                  -1.225
Cc1cc(CC(C)C)cc2c(C(Br)OC(F)(F)F)csc12 + nitric acid (O[N+](=O)[O-]) → Cc1cc(CC(C)C)cc2c(C(Br)OC(F)(F)F)c([N+](=O)[O-])sc12 + water (O)  nitration of the aromatic ring with nitric acid      -1.032                  -0.960
Cc1cc(CCO)c(CCO)c(Cl)c1Oc1nnc[nH]1 + chlorine (ClCl) → Cc1c(Cl)c(CCO)c(CCO)c(Cl)c1Oc1nnc[nH]1 + hydrogen chloride (Cl)                   chlorination of the aromatic ring                    -1.177                  -1.181
Cc1cc(CCO)c(CCO)c(Cl)c1Oc1nnc[nH]1 + chlorine (ClCl) → Cc1cc(CCO)c(CC(O)Cl)c(Cl)c1Oc1nnc[nH]1 + hydrogen chloride (Cl)                   chlorination of a saturated carbon                   -1.401                  -1.348
Cc1cc(CCO)c(CCO)c(Cl)c1Oc1nnc[nH]1 + chlorine (ClCl) → OCCc1cc(CCl)c(Oc2nnc[nH]2)c(Cl)c1CCO + hydrogen chloride (Cl)                     chlorination of a saturated carbon                   -1.152                  -1.142
Cc1cc(CCO)c(CCO)c(Cl)c1Oc1nnc[nH]1 → Cc1cc(CC=O)c(CCO)c(Cl)c1Oc1nnc[nH]1 + hydrogen ([H][H])                                             loss of hydrogen from the alcohol                    0.760                   0.362
Cc1cc(CCO)c(CCO)c(Cl)c1Oc1nnc[nH]1 + methane (C) → CCc1cc(C)c(Oc2nnc[nH]2)c(Cl)c1CCO + methanol (CO)                                     exchange of groups with methane                      0.304                   0.162
Cc1cc(CCO)c(CCO)c(Cl)c1Oc1nnc[nH]1 + nitric acid (O[N+](=O)[O-]) → Cc1c(Oc2nnc[nH]2)c(Cl)c(CCO)c(CCO)c1[N+](=O)[O-] + water (O)          nitration of the aromatic ring with nitric acid      -1.110                  -1.029
Cc1cc(CCO)c(CCO)c(Cl)c1Oc1nnc[nH]1 → Cc1cc(CCO)c(CC=O)c(Cl)c1Oc1nnc[nH]1 + hydrogen ([H][H])                                             loss of hydrogen from the alcohol                    0.781                   0.380
Cc1cc(CCO)c(CCO)c(Cl)c1Oc1nnc[nH]1 → C=Cc1c(CCO)cc(C)c(Oc2nnc[nH]2)c1Cl + water (O)                                                      loss of water                                        0.445                   -0.082
Cc1cc(CCOC(C)(C)C)nc(C(F)F)c1 + methane (C) → Cc1cc(C)nc(CCOC(C)(C)C)c1 + FCF                                                            exchange of groups with methane                      0.238                   0.129
Cc1cc(CCOC(C)(C)C)nc(C(F)F)c1 + chlorine (ClCl) → Cc1cc(CC(Cl)OC(C)(C)C)nc(C(F)F)c1 + hydrogen chloride (Cl)                             chlorination of a saturated carbon                   -1.507                  -1.469
Cc1cc(CCOC(C)(C)C)nc(C(F)F)c1 + chlorine (ClCl) → Cc1cc(C(F)F)nc(CCOC(C)(C)C)c1Cl + hydrogen chloride (Cl)                               chlorination of the aromatic ring                    -1.237                  -1.181
Cc1cc(CCOC(C)(C)C)nc(C(F)F)c1 + nitric acid (O[N+](=O)[O-]) → Cc1cc(C(F)F)nc(CCOC(C)(C)C)c1[N+](=O)[O-] + water (O)                      nitration of the aromatic ring with nitric acid      -1.100                  -1.004
Cc1cc(CCOC(C)(C)C)nc(C(F)F)c1 + chlorine (ClCl) → Cc1cc(C(F)F)nc(C(Cl)COC(C)(C)C)c1 + hydrogen chloride (Cl)                             chlorination of a saturated carbon                   -1.230                  -1.204
Cc1cc(CCOC(C)(C)C)nc(C(F)F)c1 + nitric acid (O[N+](=O)[O-]) → Cc1cc(CCOC(C)(C)C)nc(C(F)F)c1[N+](=O)[O-] + water (O)                      nitration of the aromatic ring with nitric acid      -0.955                  -0.847
Cc1cc(CCOC(C)(C)C)nc(C(F)F)c1 + methane (C) → ethane (CC) + Cc1cc(CCOC(C)C)nc(C(F)F)c1                                                   exchange of groups with methane                      0.264                   0.187
Cc1cc(CCOC(C)(C)C)nc(C(F)F)c1 + chlorine (ClCl) → Cc1cc(CCOC(C)(C)C)nc(C(F)F)c1Cl + hydrogen chloride (Cl)                               chlorination of the aromatic ring                    -1.149                  -1.095
Cc1cc(CCS(C)(=O)=O)c(O)nc1F + nitric acid (O[N+](=O)[O-]) → Cc1c(F)nc(O)c(CCS(C)(=O)=O)c1[N+](=O)[O-] + water (O)                        nitration of the aromatic ring with nitric acid      -1.008                  -0.945
Cc1cc(CCS(C)(=O)=O)c(O)nc1F + methane (C) → CCc1cc(C)c(F)nc1O + dimethyl sulfone (CS(C)(=O)=O)                                           exchange of groups with methane                      0.203                   0.083
Cc1cc(CCS(C)(=O)=O)c(O)nc1F + chlorine (ClCl) → Cc1cc(C(Cl)CS(C)(=O)=O)c(O)nc1F + hydrogen chloride (Cl)                                 chlorination of a saturated carbon                   -1.141                  -1.109
Cc1cc(CCS(C)(=O)=O)c(O)nc1F + chlorine (ClCl) → Cc1c(F)nc(O)c(CCS(C)(=O)=O)c1Cl + hydrogen chloride (Cl)                                 chlorination of the aromatic ring                    -1.187                  -1.163
Cc1cc(CCS(C)(=O)=O)c(O)nc1F + chlorine (ClCl) → Cc1cc(CCS(=O)(=O)CCl)c(O)nc1F + hydrogen chloride (Cl)                                   chlorination of a saturated carbon                   -1.017                  -0.971
Cc1cc(CO)cc(C(=O)OC2SCCS2)c1F + hydrogen peroxide (OO) → Cc1cc(CO)cc(C(=O)OC2SCCS2=O)c1F + water (O)                                     oxidation of the sulfur atom with hydrogen peroxide  -2.167                  -2.107
Cc1cc(CO)cc(C(=O)OC2SCCS2)c1F → Cc1cc(C=O)cc(C(=O)OC2SCCS2)c1F + hydrogen ([H][H])                                                       loss of hydrogen from the alcohol                    0.597                   0.236
Cc1cc(CO)cc(C(=O)OC2SCCS2)c1F + nitric acid (O[N+](=O)[O-]) → Cc1cc(CO)c([N+](=O)[O-])c(C(=O)OC2SCCS2)c1F + water (O)                    nitration of the aromatic ring with nitric acid      -1.100                  -0.990
Cc1cc(CO)cc(C(=O)OC2SCCS2)c1F + water (O) → Cc1cc(CO)cc(C(=O)O)c1F + OC1SCCS1                                                            hydrolysis of the C(=O)-O bond                       0.073                   -0.037
Cc1cc(CO)cc(C(=O)OC2SCCS2)c1F + chlorine (ClCl) → Cc1c(F)c(C(=O)OC2SCCS2)cc(CO)c1Cl + hydrogen chloride (Cl)                             chlorination of the aromatic ring                    -1.238                  -1.195
Cc1cc(CO)cc(C(=O)OC2SCCS2)c1F + nitric acid (O[N+](=O)[O-]) → Cc1c(F)c(C(=O)OC2SCCS2)cc(CO)c1[N+](=O)[O-] + water (O)                    nitration of the aromatic ring with nitric acid      -1.127                  -1.025
Cc1cc(CO)cc(C(=O)OC2SCCS2)c1F + chlorine (ClCl) → O=C(OC1SCCS1)c1cc(CO)cc(CCl)c1F + hydrogen chloride (Cl)                               chlorination of a saturated carbon                   -1.105                  -1.072
Cc1cc(CO)cc(C(=O)OC2SCCS2)c1F + chlorine (ClCl) → Cc1cc(C(O)Cl)cc(C(=O)OC2SCCS2)c1F + hydrogen chloride (Cl)                             chlorination of a saturated carbon                   -1.417                  -1.379